## Conformers (calculated, gas phase, atoms numbered as in the SMILES, hydrogens last, ±0.1 kcal/mol)

### C=C/C=C(/C#N)C(=O)Oc1ccccc1

conformer	shape	energy above the lowest (kcal/mol)
1	C1-C2-C3-C4 -180°; C3-C4-C7-O8 -2°; C4-C7-O9-C10 180°; C7-O9-C10-C11 -65°	0.00
2	C1-C2-C3-C4 -180°; C3-C4-C7-O8 -3°; C4-C7-O9-C10 179°; C7-O9-C10-C11 -127°	0.01
3	C1-C2-C3-C4 -180°; C3-C4-C7-O8 -175°; C4-C7-O9-C10 -179°; C7-O9-C10-C11 -119°	2.09
4	C1-C2-C3-C4 179°; C3-C4-C7-O8 179°; C4-C7-O9-C10 -179°; C7-O9-C10-C11 97°	2.16

### C=C/C=C(\C#N)C(=O)Oc1ccccc1

conformer	shape	energy above the lowest (kcal/mol)
1	C1-C2-C3-C4 179°; C3-C4-C7-O8 -1°; C4-C7-O9-C10 180°; C7-O9-C10-C11 57°	0.00
2	C1-C2-C3-C4 180°; C3-C4-C7-O8 0°; C4-C7-O9-C10 180°; C7-O9-C10-C11 -65°	0.01
3	C1-C2-C3-C4 -180°; C3-C4-C7-O8 -179°; C4-C7-O9-C10 -180°; C7-O9-C10-C11 74°	1.19
4	C1-C2-C3-C4 -5°; C3-C4-C7-O8 -1°; C4-C7-O9-C10 -180°; C7-O9-C10-C11 124°	3.60

### C=C/C=C(/C#N)C(=O)[Si](C)(C)C

conformer	shape	energy above the lowest (kcal/mol)
1	C1-C2-C3-C4 180°; C3-C4-C7-O8 17°; C4-C7-Si9-C10 170°	0.00
2	C1-C2-C3-C4 179°; C3-C4-C7-O8 -12°; C4-C7-Si9-C10 -173°	0.00
3	C1-C2-C3-C4 -180°; C3-C4-C7-O8 27°; C4-C7-Si9-C10 94°	1.64

### C=C/C=C(\C#N)C(=O)c1ccncc1

conformer	shape	energy above the lowest (kcal/mol)
1	C1-C2-C3-C4 179°; C3-C4-C7-O8 -18°; C4-C7-C9-C10 152°	0.00
2	C1-C2-C3-C4 -179°; C3-C4-C7-O8 154°; C4-C7-C9-C10 -38°	1.15
3	C1-C2-C3-C4 180°; C3-C4-C7-O8 0°; C4-C7-C9-C10 0°	1.38
4	C1-C2-C3-C4 -12°; C3-C4-C7-O8 20°; C4-C7-C9-C10 32°	3.76

### C=C/C=C(/C#N)C(N)=O

conformer	shape	energy above the lowest (kcal/mol)
1	C1-C2-C3-C4 179°; C3-C4-C7-N8 179°; C4-C7-N8-H14 -1°	0.00
2	C1-C2-C3-C4 -178°; C3-C4-C7-N8 52°; C4-C7-N8-H14 172°	5.00
3	C1-C2-C3-C4 26°; C3-C4-C7-N8 162°; C4-C7-N8-H14 179°	6.43
4	C1-C2-C3-C4 4°; C3-C4-C7-N8 178°; C4-C7-N8-H14 -180°	6.46

### C=C/C=C(/C(=C)C)C(=O)C(=O)OC

conformer	shape	energy above the lowest (kcal/mol)
1	C1-C2-C3-C4 180°; C3-C4-C5-C6 -162°; C3-C4-C8-O9 49°; C4-C8-C10-O11 43°; C8-C10-O12-C13 -177°	0.00
2	C1-C2-C3-C4 179°; C3-C4-C5-C6 87°; C3-C4-C8-O9 10°; C4-C8-C10-O11 -79°; C8-C10-O12-C13 178°	2.18